Conformers of CSc1c(S(=O)(=O)Nc2ccccc2)ncc2[nH]nnc12 (calculated, isolated molecules, atoms numbered as in the SMILES, hydrogens last, from a machine-learned potential, ±0.1 kcal/mol)

| conformer | shape | energy above the lowest (kcal/mol) |
| --- | --- | --- |
| 1 | C1-S2-C3-C4 146°; C3-C4-S5-O6 -177°; C4-S5-N8-C9 -48°; S5-N8-C9-C10 132° | 0.00 |
| 2 | C1-S2-C3-C4 144°; C3-C4-S5-O6 50°; C4-S5-N8-C9 -46°; S5-N8-C9-C10 135° | 0.00 |
| 3 | C1-S2-C3-C4 -93°; C3-C4-S5-O6 53°; C4-S5-N8-C9 -50°; S5-N8-C9-C10 -51° | 1.66 |
| 4 | C1-S2-C3-C4 93°; C3-C4-S5-O6 174°; C4-S5-N8-C9 51°; S5-N8-C9-C10 48° | 1.66 |
| 5 | C1-S2-C3-C4 142°; C3-C4-S5-O6 69°; C4-S5-N8-C9 68°; S5-N8-C9-C10 51° | 2.19 |